**Geometry and vibrations of CC[C@@H](N)O[C@H](Cl)[C@](C)(OC)c1c(C)ccnc1NC(C)=O, C15H24ClN3O3 (computed, gas phase, Å, at the energy minimum)**

Harmonic vibrations (cm^-1): 14, 33, 43, 52, 73, 91, 103, 110, 124, 144, 165, 185, 195, 203, 213, 221, 234, 235, 238, 239, 252, 254, 260, 325, 329, 358, 367, 377, 389, 396, 404, 473, 503, 513, 529, 550, 558, 568, 580, 597, 619, 656, 713, 761, 778, 793, 800, 823, 825, 844, 852, 868, 892, 920, 939, 980, 1002, 1025, 1049, 1054, 1060, 1063, 1065, 1074, 1087, 1119, 1126, 1148, 1162, 1181, 1189, 1203, 1218, 1239, 1245, 1252, 1295, 1312, 1327, 1332, 1350, 1352, 1374, 1384, 1398, 1409, 1416, 1416, 1419, 1456, 1459, 1480, 1481, 1487, 1489, 1493, 1495, 1502, 1506, 1508, 1512, 1515, 1520, 1548, 1612, 1633, 1654, 1742, 3032, 3042, 3044, 3052, 3057, 3070, 3077, 3099, 3115, 3117, 3125, 3130, 3134, 3139, 3143, 3145, 3148, 3151, 3170, 3172, 3199, 3517, 3539, 3641
Zero-point energy: 1017 kJ/mol
Entropy at 298.15 K (vibrations below 60 cm^-1 counted as 60): 669.7 J/(mol K)
Rotational constants (GHz): 0.392, 0.190, 0.166

46
CC[C@@H](N)O[C@H](Cl)[C@](C)(OC)c1c(C)ccnc1NC(C)=O
H -1.3442 -3.3075 0.4843
H -4.3789 1.7942 -2.1870
H 0.5760 0.0522 -1.8312
H -4.4374 1.5504 -3.9600
H -2.3004 3.7704 0.2578
H 1.5799 -1.4128 -1.8241
C 3.0054 -0.7643 1.1130
H 2.6138 1.2067 -0.8721
H 2.7635 -2.1292 2.6199
H 0.3261 -1.1997 -3.0706
C -0.5753 -1.3304 0.0947
H 3.4840 -1.5233 0.4935
H 0.5810 -1.7282 1.9195
H -0.5993 1.0953 3.4909
C -1.8577 0.7333 -0.8036
H 4.1622 2.0133 -0.6223
H 4.6860 0.4971 1.2749
C -3.0717 0.2955 -2.9929
Cl 1.3870 -3.2392 0.3751
C -0.3498 0.3928 2.6995
H -2.5731 -2.1083 0.0506
H 3.1539 1.3072 1.5663
H -3.0919 2.4266 -3.1751
C -1.9828 2.7360 0.2934
N -2.2771 -0.0143 -1.8970
H 4.1198 0.3439 -1.1813
C -1.0768 0.1281 0.2323
N 3.0956 -1.1894 2.4667
C -1.3785 2.2138 1.4132
H 2.6821 -0.5470 3.1251
H -0.7526 -0.5771 2.9855
C -0.9272 0.8904 1.4000
H -1.2526 2.8181 2.2999
O -3.1731 -0.5516 -3.8610
C -3.7974 1.6053 -3.0852
C 0.5875 -1.0193 -2.0311
O 1.6539 -0.6038 0.5847
C 3.6344 1.0664 -0.5243
H 0.7332 0.3159 2.6447
O -0.3997 -1.7068 -1.2639
C 3.6605 0.5863 0.9185
N -2.2453 2.0051 -0.7856
C -1.6559 -2.2737 0.6123
C 0.7511 -1.5967 0.8548
H -1.8779 -0.9406 -1.9675
H -1.8601 -2.0812 1.6647